**Heats of reaction (computed, isolated molecules, 298.15 K, machine-learned potential, ±0.5 kcal/mol)**

{"reaction": "C=CCCC(F)Cl + Br (hydrogen bromide) → CC(Br)CCC(F)Cl", "type": "addition of hydrogen bromide to the C=C bond", "delta_h_kcal_per_mol": -19.3}
{"reaction": "C=CCCC(O)F + C (methane) → C=CCC (1-butene) + CC(O)F", "type": "exchange of groups with methane", "delta_h_kcal_per_mol": 2.7}